# Electron affinities of radicals (calculated, gas phase, 298.15 K, ±1.9 kJ/mol)

| radical | anion | electron affinity (kJ/mol) |
| --- | --- | --- |
| N#C[C]1CCC(O)C1 | N#C[C-]1CCC(O)C1 | 134.3 |
| N#CC1CCC([O])C1 | N#CC1CCC([O-])C1 | 239.8 |
| [CH2]S(=O)(=O)c1cncc(CC)c1 | [CH2-]S(=O)(=O)c1cncc(CC)c1 | 245.2 |